Reaction thermochemistry (calculated, gas phase, 298.15 K, from a machine-learned potential, ±5 kJ/mol)

reaction,type,reaction enthalpy (kJ/mol),ΔG (kJ/mol),log10 K
COc1cccc(OC2CCC3CCCCCCC3C2)c1 + O[N+](=O)[O-] (nitric acid) -> COc1ccc([N+](=O)[O-])c(OC2CCC3CCCCCCC3C2)c1 + O (water),nitration of the aromatic ring with nitric acid,-104,-98,17.2
COc1cccc(OC2CCC3CCCCCCC3C2)c1 + O[N+](=O)[O-] (nitric acid) -> COc1cccc(OC2CCC3CCCCCCC3C2)c1[N+](=O)[O-] + O (water),nitration of the aromatic ring with nitric acid,-91,-87,15.2
COc1cccc(SC(=O)O)n1 + OO (hydrogen peroxide) -> COc1cccc(S(=O)C(=O)O)n1 + O (water),oxidation of the sulfur atom with hydrogen peroxide,-175,-171,29.9
COc1cccc(SC(=O)O)n1 + O[N+](=O)[O-] (nitric acid) -> COc1cc([N+](=O)[O-])cc(SC(=O)O)n1 + O (water),nitration of the aromatic ring with nitric acid,-107,-101,17.7
COc1cccc([N+](=O)[O-])c1OCC(C)(NO)Oc1nc(S)no1 + ClCl (chlorine) -> COc1ccc(Cl)c([N+](=O)[O-])c1OCC(C)(NO)Oc1nc(S)no1 + Cl (hydrogen chloride),chlorination of the aromatic ring,-98,-93,16.4
COc1cccc([N+](=O)[O-])c1OCC(C)(NO)Oc1nc(S)no1 + ClCl (chlorine) -> CC(COc1c(OCCl)cccc1[N+](=O)[O-])(NO)Oc1nc(S)no1 + Cl (hydrogen chloride),chlorination of a saturated carbon,-105,-96,16.9